Conformers (computed, gas phase, atoms numbered as in the SMILES, hydrogens last, from a machine-learned potential, ±0.4 kJ/mol)

**CO[C@H]1CCS[C@H]2CCCC[C@@H]2C1**

| conformer | shape | ΔE (kJ/mol) |
| --- | --- | --- |
| 1 | C1-O2-C3-C4 159°; S6 on C7 equatorial; C13 on C12 equatorial | 0.00 |
| 2 | C1-O2-C3-C4 80°; S6 on C7 equatorial; C13 on C12 equatorial | 2.35 |
| 3 | C1-O2-C3-C4 64°; S6 on C7 equatorial; C13 on C12 equatorial | 5.85 |
| 4 | C1-O2-C3-C4 164°; S6 on C7 equatorial; C13 on C12 equatorial | 7.28 |
| 5 | C1-O2-C3-C4 -76°; S6 on C7 equatorial; C13 on C12 equatorial | 15.68 |

**CO[C@H]1CCS[C@@H]2CCCC[C@@H]2C1**

| conformer | shape | ΔE (kJ/mol) |
| --- | --- | --- |
| 1 | C1-O2-C3-C4 166°; S6 on C7 axial; C13 on C12 equatorial | 0.00 |
| 2 | C1-O2-C3-C4 67°; S6 on C7 axial; C13 on C12 equatorial | 1.58 |
| 3 | C1-O2-C3-C4 158°; S6 on C7 equatorial; C13 on C12 axial | 5.11 |
| 4 | C1-O2-C3-C4 65°; S6 on C7 equatorial; C13 on C12 axial | 5.62 |
| 5 | C1-O2-C3-C4 158° | 6.49 |

**C/C=C/C=C/C=C\COC**

| conformer | shape | ΔE (kJ/mol) |
| --- | --- | --- |
| 1 | C2-C3-C4-C5 179°; C4-C5-C6-C7 180°; C6-C7-C8-O9 120°; C7-C8-O9-C10 -71° | 0.00 |
| 2 | C2-C3-C4-C5 -179°; C4-C5-C6-C7 180°; C6-C7-C8-O9 134°; C7-C8-O9-C10 178° | 1.67 |
| 3 | C2-C3-C4-C5 180°; C4-C5-C6-C7 -179°; C6-C7-C8-O9 34°; C7-C8-O9-C10 67° | 3.40 |
| 4 | C2-C3-C4-C5 -180°; C4-C5-C6-C7 -178°; C6-C7-C8-O9 30°; C7-C8-O9-C10 67° | 3.40 |
| 5 | C2-C3-C4-C5 180°; C4-C5-C6-C7 179°; C6-C7-C8-O9 0°; C7-C8-O9-C10 -180° | 5.57 |

**C/N=C/C=C/c1ccc(N)cc1**

| conformer | shape | ΔE (kJ/mol) |
| --- | --- | --- |
| 1 | N2-C3-C4-C5 179°; C4-C5-C6-C7 177°; C8-C9-N10-H21 158° | 0.00 |
| 2 | N2-C3-C4-C5 -5°; C4-C5-C6-C7 173°; C8-C9-N10-H21 157° | 11.59 |